# Tautomers (computed, isolated molecules, 298.15 K, machine-learned potential, ±2 kJ/mol)

tautomer A: tautomer B; ΔH (A to B) (kJ/mol); ΔG (A to B) (kJ/mol); B at equilibrium (%)
CS(=O)(=O)C(=O)C(O)OCCN: CS(=O)(=O)C(O)C(=O)OCCN; -96.1; -97.4; >99
CS(=O)(=O)C(O)=C(O)OCCN: CS(=O)(=O)C(O)C(=O)OCCN; -90.0; -88.0; >99
CS(=O)(=O)C(O)=C(O)OCCO: CS(=O)(=O)C(O)C(=O)OCCO; -91.8; -91.6; >99
CS(=O)(=O)C(=O)C(O)OCCO: CS(=O)(=O)C(O)C(=O)OCCO; -90.1; -86.2; >99
CS(=O)(=O)C(O)=C(O)OCCc1ccccc1: CS(=O)(=O)C(O)C(=O)OCCc1ccccc1; -87.1; -85.6; >99
CS(=O)(=O)C(=O)C(O)OCCc1ccccc1: CS(=O)(=O)C(O)C(=O)OCCc1ccccc1; -90.0; -87.0; >99
CS(=O)(=O)C(O)=C(O)OCCl: CS(=O)(=O)C(O)C(=O)OCCl; -76.5; -77.9; >99
CS(=O)(=O)C(=O)C(O)OCCl: CS(=O)(=O)C(O)C(=O)OCCl; -77.6; -76.1; >99
CS(=O)(=O)C(O)=C(O)OCF: CS(=O)(=O)C(O)C(=O)OCF; -75.9; -77.1; >99
CS(=O)(=O)C(=O)C(O)OCF: CS(=O)(=O)C(O)C(=O)OCF; -78.1; -76.4; >99
CS(=O)(=O)C(O)=C(O)OCS: CS(=O)(=O)C(O)C(=O)OCS; -88.6; -88.1; >99
CS(=O)(=O)C(=O)C(O)OCS: CS(=O)(=O)C(O)C(=O)OCS; -89.9; -86.7; >99
CS(=O)(=O)COC(O)=C(O)Br: CS(=O)(=O)COC(=O)C(O)Br; -112.3; -111.8; >99
CS(=O)(=O)COC(O)C(=O)Br: CS(=O)(=O)COC(=O)C(O)Br; -31.5; -31.5; >99
CS(=O)(=O)COC(O)=C(O)C#N: CS(=O)(=O)COC(=O)C(O)C#N; -66.6; -67.6; >99
CS(=O)(=O)COC(O)C(=O)C#N: CS(=O)(=O)COC(=O)C(O)C#N; -58.3; -57.7; >99